# Reaction enthalpies from bond strengths (calculated, gas phase, 298.15 K, bond dissociation enthalpies in kJ/mol, ±3 kJ/mol)

CCNC(=O)c1cccc(C2CC2)c1 + S -> Sc1cccc(C2CC2)c1 + CCNC=O; broken C-C in CCNC(=O)c1cccc(C2CC2)c1 423, S-H in S 380; formed C-S in Sc1cccc(C2CC2)c1 367, C-H in CCNC=O 394; ΔH 803 - 761 = 42 kJ/mol